# Bond lengths and angles (calculated, isolated molecules, atoms numbered as in the SMILES, hydrogens last)

## OCC/C=C/[C@@H]1C[C@@H]1O

bond	length (Å)
O1-C2	1.416
C2-C3	1.524
C3-C4	1.497
C4=C5	1.337
C5-C6	1.471
C6-C7	1.520
C7-C8	1.482
C8-O9	1.396
C8-C6	1.513

angle	value (degrees)
O1-C2-C3	111.8
C2-C3-C4	111.0
C3-C4-C5	124.3
C4-C5-C6	124.2
C5-C6-C7	119.1
C5-C6-C8	119.8
C7-C6-C8	58.5
C6-C7-C8	60.5
C7-C8-O9	115.6
C7-C8-C6	61.0
O9-C8-C6	119.3

## OCC/C=C/[C@@H]1C[C@H]1O

bond	length (Å)
O1-C2	1.416
C2-C3	1.524
C3-C4	1.497
C4=C5	1.335
C5-C6	1.479
C6-C7	1.510
C7-C8	1.499
C8-O9	1.396
C8-C6	1.495

angle	value (degrees)
O1-C2-C3	111.9
C2-C3-C4	111.0
C3-C4-C5	124.1
C4-C5-C6	125.7
C5-C6-C7	122.2
C5-C6-C8	120.4
C7-C6-C8	59.9
C6-C7-C8	59.6
C7-C8-O9	119.2
C7-C8-C6	60.6
O9-C8-C6	116.0

## OCC/C=C\[C@@H]1C[C@@H]1O

bond	length (Å)
O1-C2	1.427
C2-C3	1.517
C3-C4	1.498
C4=C5	1.335
C5-C6	1.485
C6-C7	1.510
C7-C8	1.489
C8-O9	1.388
C8-C6	1.515

angle	value (degrees)
O1-C2-C3	108.2
C2-C3-C4	112.2
C3-C4-C5	125.3
C4-C5-C6	124.4
C5-C6-C7	119.5
C5-C6-C8	118.7
C7-C6-C8	59.0
C6-C7-C8	60.7
C7-C8-O9	116.7
C7-C8-C6	60.4
O9-C8-C6	118.6

## C#CC(=C=O)CC=O

bond	length (Å)
C1#C2	1.207
C2-C3	1.422
C3=C4	1.325
C4=O5	1.158
C3-C6	1.512
C6-C7	1.514
C7=O8	1.203

angle	value (degrees)
C1-C2-C3	176.5
C2-C3-C4	118.9
C2-C3-C6	121.0
C4-C3-C6	120.1
C3-C4-O5	178.8
C3-C6-C7	111.1
C6-C7-O8	123.5